Bonds broken and formed (computed, isolated molecules, 298.15 K, bond dissociation enthalpies in kJ/mol, from a machine-learned potential, ±2 kJ/mol)

CCC=CC(=O)CC(=O)O + ClCl (chlorine) → Cl (hydrogen chloride) + O=C(O)CC(=O)C=CCCCl; broken H-C in CCC=CC(=O)CC(=O)O 427.1, Cl-Cl in ClCl (chlorine) 242.0; formed H-Cl in Cl (hydrogen chloride) 431.1, C-Cl in O=C(O)CC(=O)C=CCCCl 353.0; ΔH 669.1 - 784.1 = -115.0 kJ/mol